Computed reaction energies (gas phase, 298.15 K, from a machine-learned potential, ±0.03 eV)

reaction,reaction enthalpy (eV),Gibbs energy of reaction (eV)
CC(=O)OC(CC#N)CN(C)C + ClCl → CC(=O)OC(Cl)(CC#N)CN(C)C + Cl,-1.132,-1.068
CC(=O)OC(CC#N)CN(C)C + ClCl → CC(=O)OC(CC#N)C(Cl)N(C)C + Cl,-1.440,-1.402
CC(=O)OC(CC#N)CN(C)C + O → CC(=O)O + CN(C)CC(O)CC#N,0.049,-0.009
CC(=O)OC(CC#N)CN(C)C + O → CC(=O)OC(CC(N)=O)CN(C)C,-0.743,-0.237
CC(=O)NCNC(=O)OCO + O → CC(=O)NCNC(=O)O + OCO,0.154,0.089
CC(=O)NCNC(=O)OCO → CC(=O)NCNC(=O)OC=O + [H][H],0.679,0.275
CC(=O)NCNC(=O)OCO + ClCl → O=C(CCl)NCNC(=O)OCO + Cl,-1.138,-1.081
c1ccc(-c2nc(C3CC3)c[nH]2)cc1 + [H][H] → CCCc1c[nH]c(-c2ccccc2)n1,-1.530,-1.189
c1ccc(-c2nc(C3CC3)c[nH]2)cc1 + ClCl → ClC1(c2c[nH]c(-c3ccccc3)n2)CC1 + Cl,-1.285,-1.242
c1ccc(-c2nc(C3CC3)c[nH]2)cc1 + O[N+](=O)[O-] → O=[N+]([O-])c1ccc(-c2nc(C3CC3)c[nH]2)cc1 + O,-1.332,-1.269
c1ccc(-c2nc(C3CC3)c[nH]2)cc1 + ClCl → ClC1CC1c1c[nH]c(-c2ccccc2)n1 + Cl,-1.254,-1.224